Calculated positions (Å), relaxed molecules. Atoms in the order of the SMILES, hydrogens last

atom,x (Å),y (Å),z (Å)
C1,-2.779,0.178,2.798
C2,-1.668,0.069,1.793
C3,-1.775,0.671,0.537
C4,-0.743,0.594,-0.386
C5,0.437,-0.089,-0.079
C6,1.551,-0.217,-1.021
C7,1.516,0.081,-2.322
C8,2.698,-0.079,-3.211
F9,3.776,-0.541,-2.575
F10,2.437,-0.927,-4.219
F11,3.040,1.088,-3.778
C12,0.549,-0.681,1.180
C13,-0.490,-0.609,2.099
H14,-2.877,-0.740,3.374
H15,-2.587,0.989,3.500
H16,-3.730,0.379,2.310
H17,-2.679,1.208,0.282
H18,-0.856,1.080,-1.345
H19,2.476,-0.603,-0.610
H20,0.631,0.447,-2.823
H21,1.457,-1.212,1.436
H22,-0.384,-1.086,3.064

Bonds of each atom but hydrogen, with their lengths:
C1: C2 1.502, H14 1.088, H15 1.090, H16 1.088
C2: C1 1.502, C3 1.397, C13 1.393
C3: C2 1.397, C4 1.387, H17 1.082
C4: C3 1.387, C5 1.398, H18 1.081
C5: C4 1.398, C6 1.464, C12 1.396
C6: C5 1.464, C7 1.335, H19 1.083
C7: C6 1.335, C8 1.488, H20 1.081
C8: C7 1.488, F9 1.334, F10 1.343, F11 1.342
F9: C8 1.334
F10: C8 1.343
F11: C8 1.342
C12: C5 1.396, C13 1.389, H21 1.083
C13: C2 1.393, C12 1.389, H22 1.082

Double bond: C6=C7
Aromatic bonds: C2:C3, C2:C13, C3:C4, C4:C5, C5:C12, C12:C13

SMILES: Cc1ccc(/C=C/C(F)(F)F)cc1


atom,x (Å),y (Å),z (Å)
C1,-1.080,0.400,-1.943
C2,-0.560,-0.466,-0.799
C3,0.385,-1.530,-1.366
C4,-1.744,-1.149,-0.107
C5,0.178,0.400,0.184
C6,0.437,1.757,0.191
C7,1.181,2.056,1.355
C8,1.360,0.871,2.034
C9,2.031,0.596,3.250
N10,2.579,0.351,4.242
N11,0.746,-0.124,1.311
H12,-1.618,-0.223,-2.658
H13,-0.262,0.892,-2.468
H14,-1.765,1.165,-1.577
H15,1.237,-1.067,-1.861
H16,-0.143,-2.151,-2.090
H17,0.766,-2.186,-0.582
H18,-2.293,-1.757,-0.825
H19,-2.424,-0.411,0.315
H20,-1.413,-1.805,0.699
H21,0.124,2.457,-0.562
H22,1.551,3.016,1.672
H23,0.725,-1.090,1.583

Bonds of each atom but hydrogen, with their lengths:
C1: C2 1.526, H12 1.090, H13 1.089, H14 1.090
C2: C1 1.526, C3 1.532, C4 1.532, C5 1.504
C3: C2 1.532, H15 1.089, H16 1.090, H17 1.091
C4: C2 1.532, H18 1.089, H19 1.089, H20 1.091
C5: C2 1.504, C6 1.382, N11 1.367
C6: C5 1.382, C7 1.413, H21 1.075
C7: C6 1.413, C8 1.377, H22 1.077
C8: C7 1.377, C9 1.416, N11 1.375
C9: C8 1.416, N10 1.159
N10: C9 1.159
N11: C5 1.367, C8 1.375, H23 1.004

Triple bond: C9#N10
Aromatic bonds: C5:C6, C5:N11, C6:C7, C7:C8, C8:N11

SMILES: CC(C)(C)c1ccc(C#N)[nH]1